Proton affinities of Fc1ccc(C2OCOO2)cc1, calculated (gas phase, 298.15 K, ±0.5 kcal/mol):

| ion formed | atom | proton affinity (kcal/mol) |
| --- | --- | --- |
| Fc1ccc(C2OC[OH+]O2)cc1 | O | 174.4 |